**Calculated electron affinities of radicals (isolated molecules, 298.15 K, ±0.4 kcal/mol)**

{"radical": "NC#CCCC[O]", "anion": "NC#CCCC[O-]", "electron_affinity_kcal_per_mol": 43.9}
{"radical": "[NH]C#CCCCO", "anion": "[NH-]C#CCCCO", "electron_affinity_kcal_per_mol": 44.3}
{"radical": "N#C[CH]C#CCO", "anion": "N#C[CH-]C#CCO", "electron_affinity_kcal_per_mol": 53.0}
{"radical": "N#CCC#C[CH]C(N)=O", "anion": "N#CCC#C[CH-]C(N)=O", "electron_affinity_kcal_per_mol": 53.1}
{"radical": "N#C[CH]C#CCC(N)=O", "anion": "N#C[CH-]C#CCC(N)=O", "electron_affinity_kcal_per_mol": 55.1}
{"radical": "N#CCC#CC[O]", "anion": "N#CCC#CC[O-]", "electron_affinity_kcal_per_mol": 55.3}
{"radical": "N#C[CH]C#CCF", "anion": "N#C[CH-]C#CCF", "electron_affinity_kcal_per_mol": 55.3}
{"radical": "N#CCC#CCC([NH])=O", "anion": "N#CCC#CCC([NH-])=O", "electron_affinity_kcal_per_mol": 75.6}